## Conformers, computed (isolated molecules, atoms numbered as in the SMILES, hydrogens last, ±0.1 kcal/mol)

### CN(C)COC(=O)[C@H](O)C1CC1

conformer: shape | energy above the lowest (kcal/mol)
- 1: C1-N2-C4-O5 -69°; N2-C4-O5-C6 98°; C4-O5-C6-O7 5°; O5-C6-C8-O9 -175°; C6-C8-O9-H22 -4°; hydrogen bond O9-H···O7 2.02 Å | 0.00
- 2: C1-N2-C4-O5 -66°; N2-C4-O5-C6 168°; C4-O5-C6-O7 3°; O5-C6-C8-O9 -172°; C6-C8-O9-H22 -7°; hydrogen bond O9-H···O7 2.04 Å | 1.67
- 3: C1-N2-C4-O5 65°; N2-C4-O5-C6 176°; C4-O5-C6-O7 2°; O5-C6-C8-O9 -153°; C6-C8-O9-H22 -34°; hydrogen bond O9-H···O7 2.19 Å | 2.74
- 4: C1-N2-C4-O5 -62°; N2-C4-O5-C6 -100°; C4-O5-C6-O7 4°; O5-C6-C8-O9 31°; C6-C8-O9-H22 -55° | 3.72
- 5: C1-N2-C4-O5 70°; N2-C4-O5-C6 178°; C4-O5-C6-O7 0°; O5-C6-C8-O9 -173°; C6-C8-O9-H22 -6°; hydrogen bond O9-H···O7 2.03 Å | 4.20

### CC(=O)c1cccc(C(=O)NCCl)c1

- 1: C1-C2-C4-C5 -3°; C7-C8-C9-O10 16°; C8-C9-N11-C12 -172°; C9-N11-C12-Cl13 91° | 0.00
- 2: C1-C2-C4-C5 178°; C7-C8-C9-O10 -155°; C8-C9-N11-C12 -171°; C9-N11-C12-Cl13 93° | 0.29
- 3: C1-C2-C4-C5 -176°; C7-C8-C9-O10 26°; C8-C9-N11-C12 -170°; C9-N11-C12-Cl13 93° | 0.82
- 4: C1-C2-C4-C5 4°; C7-C8-C9-O10 -149°; C8-C9-N11-C12 -170°; C9-N11-C12-Cl13 93° | 1.52
- 5: C1-C2-C4-C5 176°; C7-C8-C9-O10 -41°; C8-C9-N11-C12 -13°; C9-N11-C12-Cl13 107° | 2.94